Bond lengths and angles of NS(=O)(=O)[C@@H]1CCC[C@@H](CNCn2nccc2Cl)N1, calculated (gas phase, atoms numbered as in the SMILES, hydrogens last)

| bond | length (Å) |
| --- | --- |
| N1-S2 | 1.651 |
| S2=O3 | 1.434 |
| S2=O4 | 1.433 |
| S2-C5 | 1.820 |
| C5-C6 | 1.524 |
| C6-C7 | 1.527 |
| C7-C8 | 1.525 |
| C8-C9 | 1.519 |
| C9-C10 | 1.515 |
| C10-N11 | 1.459 |
| N11-C12 | 1.432 |
| C12-N13 | 1.463 |
| N13:N14 | 1.349 |
| N14:C15 | 1.330 |
| C15:C16 | 1.406 |
| C16:C17 | 1.375 |
| C17-Cl18 | 1.707 |
| C9-N19 | 1.462 |
| N19-C5 | 1.432 |
| C17:N13 | 1.351 |

| angle | value (degrees) |
| --- | --- |
| N1-S2-O3 | 107.3 |
| N1-S2-O4 | 107.9 |
| N1-S2-C5 | 102.7 |
| O3-S2-O4 | 120.6 |
| O3-S2-C5 | 110.8 |
| O4-S2-C5 | 106.1 |
| S2-C5-C6 | 112.5 |
| S2-C5-N19 | 111.5 |
| C6-C5-N19 | 111.7 |
| C5-C6-C7 | 113.0 |
| C6-C7-C8 | 110.9 |
| C7-C8-C9 | 110.3 |
| C8-C9-C10 | 112.1 |
| C8-C9-N19 | 108.7 |